Vibrations, computed (isolated molecules, harmonic):

C#CCCC(=O)SCC(C)=O, C8H10O2S:

Harmonic vibrations (cm^-1): 26, 33, 40, 72, 88, 115, 147, 181, 227, 278, 301, 332, 362, 456, 477, 522, 530, 590, 648, 655, 761, 768, 784, 819, 839, 966, 985, 1010, 1028, 1042, 1089, 1182, 1189, 1195, 1296, 1311, 1320, 1392, 1398, 1429, 1465, 1475, 1485, 1487, 1737, 1792, 2179, 3044, 3052, 3063, 3065, 3095, 3116, 3117, 3127, 3166, 3465
Zero-point energy: 101.2 kcal/mol
Entropy at 298.15 K (vibrations below 60 cm^-1 counted as 60): 480.8 J/(mol K)
Rotational constants (GHz): 2.291, 0.410, 0.383

C#CCCC(=O)SCC(F)F, C7H8F2OS:

Harmonic vibrations (cm^-1): 20, 35, 64, 70, 92, 159, 192, 233, 279, 316, 339, 404, 454, 506, 517, 563, 578, 653, 661, 720, 800, 841, 850, 921, 1014, 1022, 1048, 1093, 1101, 1150, 1212, 1235, 1240, 1281, 1362, 1375, 1394, 1420, 1448, 1474, 1482, 1741, 2179, 3058, 3065, 3088, 3108, 3120, 3128, 3159, 3462
Zero-point energy: 86.8 kcal/mol
Entropy at 298.15 K (vibrations below 60 cm^-1 counted as 60): 462.9 J/(mol K)
Rotational constants (GHz): 1.421, 0.569, 0.500

C#CCCC(=O)SCC(N)=O, C7H9NO2S:

Harmonic vibrations (cm^-1): 18, 38, 59, 90, 127, 158, 206, 207, 271, 318, 343, 419, 435, 496, 518, 540, 568, 608, 653, 660, 701, 725, 807, 842, 883, 896, 931, 1018, 1021, 1093, 1115, 1190, 1212, 1244, 1260, 1363, 1381, 1387, 1446, 1469, 1481, 1631, 1722, 1773, 2180, 3055, 3066, 3084, 3107, 3118, 3165, 3463, 3563, 3712
Zero-point energy: 95.5 kcal/mol
Entropy at 298.15 K (vibrations below 60 cm^-1 counted as 60): 461.4 J/(mol K)
Rotational constants (GHz): 1.490, 0.612, 0.525